# Isomers of C8H12O3S, computed (isolated molecules, 298.15 K, from a machine-learned potential, ±0.01 eV)

isomer                          ΔH relative to the lowest isomer listed (eV)
CC(=O)O[C@@H]1C[C@@H](S)CCC1=O  0.025
CC(=O)O[C@@H]1C[C@H](S)CCC1=O   0.000